Calculated conformers (isolated molecules, atoms numbered as in the SMILES, hydrogens last, ±0.1 kcal/mol):

**COC(=O)c1nccc(OC(F)(F)F)n1**

{"conformer": "1", "shape": "C1-O2-C3-O4 0°; O2-C3-C5-N6 -173°; C8-C9-O10-C11 179°; C9-O10-C11-F12 62°", "energy_above_the_lowest_kcal_per_mol": 0.00}
{"conformer": "2", "shape": "C1-O2-C3-O4 0°; O2-C3-C5-N6 -1°; C8-C9-O10-C11 -180°; C9-O10-C11-F12 -62°", "energy_above_the_lowest_kcal_per_mol": 0.02}
{"conformer": "3", "shape": "C1-O2-C3-O4 0°; O2-C3-C5-N6 180°; C8-C9-O10-C11 0°; C9-O10-C11-F12 -180°", "energy_above_the_lowest_kcal_per_mol": 1.72}
{"conformer": "4", "shape": "C1-O2-C3-O4 0°; O2-C3-C5-N6 1°; C8-C9-O10-C11 -1°; C9-O10-C11-F12 -60°", "energy_above_the_lowest_kcal_per_mol": 1.76}

**[SiH3]/C=C/C=N/C1CCC1**

{"conformer": "1", "shape": "C2-C3-C4-N5 180°; C4-N5-C6-C7 127°", "energy_above_the_lowest_kcal_per_mol": 0.00}
{"conformer": "2", "shape": "C2-C3-C4-N5 -180°; C4-N5-C6-C7 -132°", "energy_above_the_lowest_kcal_per_mol": 0.66}
{"conformer": "3", "shape": "C2-C3-C4-N5 -4°; C4-N5-C6-C7 129°", "energy_above_the_lowest_kcal_per_mol": 2.53}
{"conformer": "4", "shape": "C2-C3-C4-N5 -180°; C4-N5-C6-C7 54°", "energy_above_the_lowest_kcal_per_mol": 2.92}
{"conformer": "5", "shape": "C2-C3-C4-N5 0°; C4-N5-C6-C7 -132°", "energy_above_the_lowest_kcal_per_mol": 3.18}

**[SiH3]/C=C\C=N/C1CCC1**

{"conformer": "1", "shape": "C2-C3-C4-N5 -179°; C4-N5-C6-C7 79°", "energy_above_the_lowest_kcal_per_mol": 0.00}
{"conformer": "2", "shape": "C2-C3-C4-N5 178°; C4-N5-C6-C7 -77°", "energy_above_the_lowest_kcal_per_mol": 0.03}
{"conformer": "3", "shape": "C2-C3-C4-N5 -180°; C4-N5-C6-C7 86°", "energy_above_the_lowest_kcal_per_mol": 1.26}
{"conformer": "4", "shape": "C2-C3-C4-N5 -61°; C4-N5-C6-C7 134°", "energy_above_the_lowest_kcal_per_mol": 2.20}

**[SiH3]/C=C\C=N\C1CCC1**

{"conformer": "1", "shape": "C2-C3-C4-N5 0°; C4-N5-C6-C7 130°", "energy_above_the_lowest_kcal_per_mol": 0.00}
{"conformer": "2", "shape": "C2-C3-C4-N5 0°; C4-N5-C6-C7 -133°", "energy_above_the_lowest_kcal_per_mol": 0.31}
{"conformer": "3", "shape": "C2-C3-C4-N5 -179°; C4-N5-C6-C7 -128°", "energy_above_the_lowest_kcal_per_mol": 0.96}
{"conformer": "4", "shape": "C2-C3-C4-N5 -179°; C4-N5-C6-C7 -133°", "energy_above_the_lowest_kcal_per_mol": 1.64}

**COc1ccc([C@@](O)(C#N)CNC(C)=O)cc1**

{"conformer": "1", "shape": "C1-O2-C3-C4 0°; C5-C6-C7-O8 24°; C6-C7-O8-H23 -144°; C6-C7-C11-N12 -165°; C7-C11-N12-C13 -74°; hydrogen bond O8-H···O15 1.78 Å", "energy_above_the_lowest_kcal_per_mol": 0.00}
{"conformer": "2", "shape": "C1-O2-C3-C4 -2°; C5-C6-C7-O8 18°; C6-C7-O8-H23 -129°; C6-C7-C11-N12 60°; C7-C11-N12-C13 83°; hydrogen bond O8-H···O15 1.87 Å", "energy_above_the_lowest_kcal_per_mol": 0.94}
{"conformer": "3", "shape": "C1-O2-C3-C4 -1°; C5-C6-C7-O8 18°; C6-C7-O8-H23 -130°; C6-C7-C11-N12 60°; C7-C11-N12-C13 83°; hydrogen bond O8-H···O15 1.87 Å", "energy_above_the_lowest_kcal_per_mol": 0.95}
{"conformer": "4", "shape": "C1-O2-C3-C4 -179°; C5-C6-C7-O8 25°; C6-C7-O8-H23 -133°; C6-C7-C11-N12 62°; C7-C11-N12-C13 84°; hydrogen bond O8-H···O15 1.89 Å", "energy_above_the_lowest_kcal_per_mol": 0.97}
{"conformer": "5", "shape": "C1-O2-C3-C4 1°; C5-C6-C7-O8 45°; C6-C7-O8-H23 47°; C6-C7-C11-N12 -61°; C7-C11-N12-C13 100°", "energy_above_the_lowest_kcal_per_mol": 2.89}

**ClCC1=CCC[C@@H]1C1CC1**

{"conformer": "1", "shape": "Cl1-C2-C3-C4 -124°; C6-C7-C8-C9 88°", "energy_above_the_lowest_kcal_per_mol": 0.00}
{"conformer": "2", "shape": "Cl1-C2-C3-C4 1°; C6-C7-C8-C9 155°", "energy_above_the_lowest_kcal_per_mol": 1.00}
{"conformer": "3", "shape": "Cl1-C2-C3-C4 -116°; C6-C7-C8-C9 24°", "energy_above_the_lowest_kcal_per_mol": 1.03}
{"conformer": "4", "shape": "Cl1-C2-C3-C4 -122°; C6-C7-C8-C9 -31°", "energy_above_the_lowest_kcal_per_mol": 1.80}
{"conformer": "5", "shape": "Cl1-C2-C3-C4 -1°; C6-C7-C8-C9 26°", "energy_above_the_lowest_kcal_per_mol": 2.33}